**Calculated conformers of CC(C)[C@@H]1CCC(=O)[C@@H](S(C)(=O)=O)C1 (isolated molecules, atoms numbered as in the SMILES, hydrogens last, machine-learned potential, ±0.1 kcal/mol)**

conformer  shape                                  energy above the lowest (kcal/mol)
1          C1-C2-C4-C5 -57°; C7-C9-S10-C11 -69°   0.00
2          C1-C2-C4-C5 55°; C7-C9-S10-C11 -72°    2.93
3          C1-C2-C4-C5 -173°; C7-C9-S10-C11 -71°  2.94
4          C1-C2-C4-C5 -58°; C7-C9-S10-C11 -161°  3.42